**Conformers (calculated, gas phase, atoms numbered as in the SMILES, hydrogens last, ±0.1 kcal/mol)**

NCS(=O)(=O)[C@@]1(O)[C@@H](OC(F)(F)F)[C@@H](C(N)=O)[C@@H]1C(N)=O

| conformer | shape | ΔE (kcal/mol) |
| --- | --- | --- |
| 1 | H22-N1-C2-S3 52°; N1-C2-S3-O4 -174°; C2-S3-C6-O7 40°; S3-C6-O7-H26 -96°; C6-C8-O9-C10 -133°; hydrogen bond N1-H···O21 2.14 Å; hydrogen bond O7-H···O21 1.84 Å; hydrogen bond N20-H···O17 1.99 Å | 0.00 |
| 2 | H22-N1-C2-S3 62°; N1-C2-S3-O4 58°; C2-S3-C6-O7 40°; S3-C6-O7-H26 -93°; C6-C8-O9-C10 -132°; hydrogen bond O7-H···O21 1.83 Å; hydrogen bond N20-H···O17 2.01 Å | 1.24 |
| 3 | H22-N1-C2-S3 -152°; N1-C2-S3-O4 -50°; C2-S3-C6-O7 52°; S3-C6-O7-H26 -115°; C6-C8-O9-C10 -116°; hydrogen bond O7-H···O21 1.74 Å; hydrogen bond N16-H···O9 2.04 Å; hydrogen bond N20-H···O17 2.10 Å | 2.97 |
| 4 | H22-N1-C2-S3 -89°; N1-C2-S3-O4 -171°; C2-S3-C6-O7 60°; S3-C6-O7-H26 -44°; C6-C8-O9-C10 -127°; hydrogen bond O7-H···N1 1.86 Å; hydrogen bond N20-H···O17 1.95 Å | 3.00 |
| 5 | H22-N1-C2-S3 -79°; N1-C2-S3-O4 -165°; C2-S3-C6-O7 62°; S3-C6-O7-H26 46°; C6-C8-O9-C10 -121°; hydrogen bond N1-H···O21 2.09 Å; hydrogen bond O7-H···O4 2.25 Å; hydrogen bond N20-H···O17 1.95 Å | 4.50 |

NCS(=O)(=O)[C@@H]1CCC[C@H](S)C1

| conformer | shape | ΔE (kcal/mol) |
| --- | --- | --- |
| 1 | H13-N1-C2-S3 -57°; N1-C2-S3-O4 -71°; C2-S3-C6-C7 -176°; C9-C10-S11-H25 177°; S3 on C6 equatorial; S11 on C10 equatorial | 0.00 |
| 2 | H13-N1-C2-S3 59°; N1-C2-S3-O4 64°; C2-S3-C6-C7 64°; C9-C10-S11-H25 179°; S3 on C6 equatorial; S11 on C10 equatorial | 0.03 |
| 3 | H13-N1-C2-S3 56°; N1-C2-S3-O4 71°; C2-S3-C6-C7 -61°; C9-C10-S11-H25 59°; S3 on C6 equatorial; S11 on C10 equatorial | 0.24 |
| 4 | H13-N1-C2-S3 -174°; N1-C2-S3-O4 -56°; C2-S3-C6-C7 -177°; C9-C10-S11-H25 59°; S3 on C6 equatorial; S11 on C10 equatorial | 0.35 |
| 5 | H13-N1-C2-S3 61°; N1-C2-S3-O4 179°; C2-S3-C6-C7 51°; C9-C10-S11-H25 -64°; S3 on C6 equatorial; S11 on C10 equatorial | 1.40 |

NCS(=O)(=O)c1nccc(C(F)(F)F)n1

| conformer | shape | ΔE (kcal/mol) |
| --- | --- | --- |
| 1 | H16-N1-C2-S3 -70°; N1-C2-S3-O4 -177°; C2-S3-C6-N7 -176°; C9-C10-C11-F12 2° | 0.00 |
| 2 | H16-N1-C2-S3 69°; N1-C2-S3-O4 45°; C2-S3-C6-N7 -7°; C9-C10-C11-F12 -1° | 0.73 |
| 3 | H16-N1-C2-S3 -61°; N1-C2-S3-O4 66°; C2-S3-C6-N7 -7°; C9-C10-C11-F12 119° | 1.51 |
| 4 | H16-N1-C2-S3 -166°; N1-C2-S3-O4 174°; C2-S3-C6-N7 -141°; C9-C10-C11-F12 120° | 2.07 |
| 5 | H16-N1-C2-S3 -168°; N1-C2-S3-O4 174°; C2-S3-C6-N7 44°; C9-C10-C11-F12 1° | 2.49 |

NCSC#C[C@@H]1S[C@@]1(NO)S(=O)(=O)c1cnn[nH]1

| conformer | shape | ΔE (kcal/mol) |
| --- | --- | --- |
| 1 | H19-N1-C2-S3 -58°; N1-C2-S3-C4 -61°; S7-C8-N9-O10 -144°; C8-N9-O10-H25 -90°; S7-C8-S11-O12 -172°; hydrogen bond N1-H···O10 2.17 Å; hydrogen bond O10-H···O12 2.19 Å | 0.00 |
| 2 | H19-N1-C2-S3 -59°; N1-C2-S3-C4 -61°; S7-C8-N9-O10 -144°; C8-N9-O10-H25 -86°; S7-C8-S11-O12 -171°; hydrogen bond N1-H···O10 2.18 Å; hydrogen bond O10-H···O12 2.13 Å | 0.28 |
| 3 | H19-N1-C2-S3 -66°; N1-C2-S3-C4 57°; S7-C8-N9-O10 -144°; C8-N9-O10-H25 -89°; S7-C8-S11-O12 -171°; hydrogen bond N1-H···O10 2.20 Å; hydrogen bond O10-H···O12 2.17 Å | 0.45 |
| 4 | H19-N1-C2-S3 -62°; N1-C2-S3-C4 61°; S7-C8-N9-O10 -143°; C8-N9-O10-H25 -89°; S7-C8-S11-O12 -172°; hydrogen bond O10-H···O12 2.19 Å | 2.86 |
| 5 | H19-N1-C2-S3 -58°; N1-C2-S3-C4 -60°; S7-C8-N9-O10 78°; C8-N9-O10-H25 -115°; S7-C8-S11-O12 -171° | 3.44 |

NCSC#C[C@@H]1S[C@]1(NO)S(=O)(=O)c1cnn[nH]1

| conformer | shape | ΔE (kcal/mol) |
| --- | --- | --- |
| 1 | H19-N1-C2-S3 -66°; N1-C2-S3-C4 63°; S7-C8-N9-O10 168°; C8-N9-O10-H25 -121°; S7-C8-S11-O12 101°; hydrogen bond N1-H···O13 2.15 Å | 0.00 |
| 2 | H19-N1-C2-S3 -54°; N1-C2-S3-C4 -49°; S7-C8-N9-O10 -55°; C8-N9-O10-H25 -87°; S7-C8-S11-O12 98°; hydrogen bond O10-H···O12 2.20 Å | 0.07 |
| 3 | H19-N1-C2-S3 -65°; N1-C2-S3-C4 59°; S7-C8-N9-O10 130°; C8-N9-O10-H25 101°; S7-C8-S11-O12 -163° | 2.84 |
| 4 | H19-N1-C2-S3 92°; N1-C2-S3-C4 -59°; S7-C8-N9-O10 168°; C8-N9-O10-H25 -121°; S7-C8-S11-O12 100° | 3.84 |
| 5 | H19-N1-C2-S3 -62°; N1-C2-S3-C4 62°; S7-C8-N9-O10 -76°; C8-N9-O10-H25 113°; S7-C8-S11-O12 -56° | 5.34 |

NCSC#Cc1nc(CN)nn1/C=N/O

| conformer | shape | ΔE (kcal/mol) |
| --- | --- | --- |
| 1 | H16-N1-C2-S3 -53°; N1-C2-S3-C4 65°; N7-C8-C9-N10 -55°; C8-C9-N10-H22 56°; N11-N12-C13-N14 163°; hydrogen bond N1-H···N14 2.16 Å; hydrogen bond O15-H···N1 2.21 Å | 0.00 |
| 2 | H16-N1-C2-S3 -64°; N1-C2-S3-C4 57°; N7-C8-C9-N10 179°; C8-C9-N10-H22 58°; N11-N12-C13-N14 -174° | 3.67 |
| 3 | H16-N1-C2-S3 -58°; N1-C2-S3-C4 -59°; N7-C8-C9-N10 -179°; C8-C9-N10-H22 58°; N11-N12-C13-N14 1° | 4.19 |
| 4 | H16-N1-C2-S3 -58°; N1-C2-S3-C4 -56°; N7-C8-C9-N10 -159°; C8-C9-N10-H22 -166°; N11-N12-C13-N14 177° | 4.92 |
| 5 | H16-N1-C2-S3 -61°; N1-C2-S3-C4 179°; N7-C8-C9-N10 -56°; C8-C9-N10-H22 56°; N11-N12-C13-N14 180° | 5.36 |